A distorted molecule: calculated forces (eV/Å, ±0.009) and positions (Å); atoms in the order of the SMILES, hydrogens last

## FC/N=C/C1CC1

Energy above the relaxed shape: 3.548 eV

15
forces, positions
F 2.082 1.213 -1.813 -2.074 -1.988 -1.363
C -1.196 -0.092 2.682 -0.881 -1.422 -2.244
N 1.462 0.410 -1.014 -0.037 -0.549 -1.561
C -6.863 -5.410 1.045 -0.072 -0.088 -0.397
C 1.944 2.668 -1.291 0.792 0.624 0.378
C -1.610 -5.885 -1.726 0.208 1.574 1.414
C 5.923 -5.530 3.922 0.879 0.431 1.811
H 0.080 -0.359 -0.035 -0.363 -2.314 -2.537
H -0.993 -0.102 -0.516 -1.267 -0.859 -3.063
H 2.417 1.776 -1.521 -1.055 -0.622 0.292
H 0.005 0.057 0.520 1.663 0.962 -0.185
H -4.554 0.038 0.183 -0.757 1.455 1.567
H 3.688 8.589 0.733 0.560 2.417 1.470
H -3.721 -0.658 0.340 2.123 0.581 2.004
H 1.335 3.284 -1.505 0.387 -0.593 2.339